Effects of one substituent (computed, gas phase, 298.15 K, machine-learned potential, ±2 kJ/mol)

Bond dissociation enthalpy

| substituent | molecule | product | bond dissociation enthalpy (kJ/mol) |
| --- | --- | --- | --- |
| dimethoxyphosphoryloxy | COP(=O)(OC)Oc1cccc(CF)c1 | COP(=O)(OC)Oc1cccc([CH]F)c1 + [H] | 365 |
| silyl | FCc1cccc([SiH3])c1 | F[CH]c1cccc([SiH3])c1 + [H] | 365 |
| 2-hydroxyethyl | OCCc1cccc(CF)c1 | OCCc1cccc([CH]F)c1 + [H] | 365 |
| fluoro | FCc1cccc(F)c1 | F[CH]c1cccc(F)c1 + [H] | 365 |
| dimethylphosphoryl | CP(C)(=O)c1cccc(CF)c1 | CP(C)(=O)c1cccc([CH]F)c1 + [H] | 365 |
| nitroamino | O=[N+]([O-])Nc1cccc(CF)c1 | O=[N+]([O-])Nc1cccc([CH]F)c1 + [H] | 366 |
| methoxy | COc1cccc(CF)c1 | COc1cccc([CH]F)c1 + [H] | 364 |
| nitrosooxy | O=NOc1cccc(CF)c1 | O=NOc1cccc([CH]F)c1 + [H] | 365 |

| substituent | molecule | product | bond dissociation enthalpy (kJ/mol) |
| --- | --- | --- | --- |
| dimethylamino | CN(C)C1CCOC1=O | CN(C)[C]1CCOC1=O + [H] | 336 |
| methyl | CC1CCOC1=O | C[C]1CCOC1=O + [H] | 381 |
| chloro | O=C1OCCC1Cl | O=C1OCC[C]1Cl + [H] | 381 |
| acetamido | CC(=O)NC1CCOC1=O | CC(=O)N[C]1CCOC1=O + [H] | 355 |
| acetyl | CC(=O)C1CCOC1=O | CC(=O)[C]1CCOC1=O + [H] | 376 |
| benzyl | O=C1OCCC1Cc1ccccc1 | O=C1OCC[C]1Cc1ccccc1 + [H] | 383 |
| carboxy | O=C(O)C1CCOC1=O | O=C(O)[C]1CCOC1=O + [H] | 376 |
| vinyl | C=CC1CCOC1=O | C=C[C]1CCOC1=O + [H] | 335 |

Deprotonation enthalpy

| substituent | molecule | product | deprotonation enthalpy (kJ/mol) |
| --- | --- | --- | --- |
| cyano | CC(C)CC(N)CC#N | CC(C)CC(N)[CH-]C#N | 1547 |
| nitro | CC(C)CC(N)C[N+](=O)[O-] | CC(C)CC(N)[CH-][N+](=O)[O-] | 1469 |
| methoxycarbonyl | COC(=O)CC(N)CC(C)C | COC(=O)[CH-]C(N)CC(C)C | 1532 |
| methylsulfonyl | CC(C)CC(N)CS(C)(=O)=O | CC(C)CC(N)[CH-]S(C)(=O)=O | 1518 |
| acetyl | CC(=O)CC(N)CC(C)C | CC(=O)[CH-]C(N)CC(C)C | 1511 |
| carboxy | CC(C)CC(N)CC(=O)O | CC(C)CC(N)[CH-]C(=O)O | 1522 |
| carbamoyl | CC(C)CC(N)CC(N)=O | CC(C)CC(N)[CH-]C(N)=O | 1549 |
| formyl | CC(C)CC(N)CC=O | CC(C)CC(N)[CH-]C=O | 1498 |